## Computed isomers (gas phase, 298.15 K)

### C12H13BrO (±1 kJ/mol)

isomer: enthalpy above the lowest of these (kJ/mol)
O=C(/C=C/CBr)CCc1ccccc1: 0.0
O=C(/C=C\CBr)CCc1ccccc1: 5.0

### C7H3FN2O2 (±2 kJ/mol)

C#Cc1nc(C(=O)O)ncc1F: 0.0
C#CC(=O)Oc1cnnc(F)c1: 137.4